# Isomers (calculated, gas phase, 298.15 K)

## C14H26N5O3P (±0.3 kcal/mol)

{"isomer": "CP(C)[C@@H]1CCCC[C@H](CN)[C@@](NN)(OC(=O)c2nnco2)C1", "delta_h_relative_to_the_lowest_isomer_listed_kcal_per_mol": 0.0}
{"isomer": "CP(C)[C@@H]1CCCC[C@H](CN)[C@](NN)(OC(=O)c2nnco2)C1", "delta_h_relative_to_the_lowest_isomer_listed_kcal_per_mol": 1.6}
{"isomer": "CP(C)[C@@H]1CCCC[C@@H](CN)[C@](NN)(OC(=O)c2nnco2)C1", "delta_h_relative_to_the_lowest_isomer_listed_kcal_per_mol": 3.0}
{"isomer": "CP(C)[C@@H]1CCCC[C@@H](CN)[C@@](NN)(OC(=O)c2nnco2)C1", "delta_h_relative_to_the_lowest_isomer_listed_kcal_per_mol": 3.6}

## C7H16O2Si (±0.2 kcal/mol)

{"isomer": "C[Si](C)(C)[C@@H]1O[C@H]1CCO", "delta_h_relative_to_the_lowest_isomer_listed_kcal_per_mol": 0.0}
{"isomer": "C[Si](C)(C)[C@@H]1O[C@@H]1CCO", "delta_h_relative_to_the_lowest_isomer_listed_kcal_per_mol": 1.7}

## C9H14O2 (±0.5 kcal/mol)

{"isomer": "CC(=O)[C@@H]1CC[C@H](C(C)=O)C1", "delta_h_relative_to_the_lowest_isomer_listed_kcal_per_mol": 0.0}
{"isomer": "O=C(O)[C@@H]1CC[C@@H](C2CC2)C1", "delta_h_relative_to_the_lowest_isomer_listed_kcal_per_mol": 6.9}
{"isomer": "C=C(C)[C@@H]1CC[C@H]1CC(=O)O", "delta_h_relative_to_the_lowest_isomer_listed_kcal_per_mol": 15.3}
{"isomer": "C=C(C)[C@@H]1CC[C@H]1C(=O)OC", "delta_h_relative_to_the_lowest_isomer_listed_kcal_per_mol": 25.1}
{"isomer": "CC(=O)O[C@@H]1CC[C@H]1C1CC1", "delta_h_relative_to_the_lowest_isomer_listed_kcal_per_mol": 30.3}

## C5H8ClNO (±0.18 kcal/mol)

{"isomer": "CCC(=O)/N=C/CCl", "delta_h_relative_to_the_lowest_isomer_listed_kcal_per_mol": 0.0}
{"isomer": "CCC(=O)/N=C\\CCl", "delta_h_relative_to_the_lowest_isomer_listed_kcal_per_mol": 1.5}